# Computed heats of reaction (gas phase, 298.15 K, ±0.6 kcal/mol)

reaction	ΔH (kcal/mol)
CCc1ccc(C#N)s1 + ClCl -> N#Cc1ccc(CCCl)s1 + Cl	-27.6
CC(C)(C)CS(C)(=O)=O + C -> CC(C)C + CCS(C)(=O)=O	2.9
[N-]=[N+]=Cc1cccs1 + O[N+](=O)[O-] -> [N-]=[N+]=Cc1ccc([N+](=O)[O-])s1 + O	-27.4
NCCC1CC1 + C -> CCC1CC1 + CN	4.6
C#CC(=N)CCl + [H][H] -> C=CC(=N)CCl	-44.6
COC1CCN(CN)C1 + ClCl -> COC1(Cl)CCN(CN)C1 + Cl	-33.5
CC(=O)NN1CCCC1 + O -> CC(=O)O + NN1CCCC1	4.2
CC(CO)C1CC1 -> C=C(C)C1CC1 + O	7.3
C=C(C)COCOC + O -> COCOCC(C)CO	-9.1
C#CCC=CC(C)=O + Cl -> C#CCCC(Cl)C(C)=O	-12.6
COCC(C)=O + C -> CC(C)=O + COC	3.3
C=CC(C=O)CF + C#N -> C=CC(CF)C(O)C#N	-15.1